**Enthalpies of isomers, computed (gas phase, 298.15 K)**

C15H24FO2PS (±1.3 kJ/mol):

isomer	relative enthalpy (kJ/mol)
CCO[C@H](SC)[P@@](C)c1cc(F)cc(OCC(C)C)c1	0
CCO[C@H](SC)[P@](C)c1cc(F)cc(OCC(C)C)c1	2

C4H9NO3 (±0.8 kJ/mol):

isomer	relative enthalpy (kJ/mol)
NC[C@H](O)[C@H](O)C=O	0
NC[C@H](O)[C@@H](O)C=O	5

C10H15NO2S (±3 kJ/mol):

isomer	relative enthalpy (kJ/mol)
CC(C)(C)c1cccc(S(N)(=O)=O)c1	0
CO[C@](O)(CSC)c1ccc(N)cc1	17
CCNS(=O)(=O)c1cccc(CC)c1	24
CCCNS(=O)(=O)c1cccc(C)c1	24
CC(C)(C)c1cccc(S(C)(=O)=O)n1	28
CC(C)CNS(=O)(=O)c1ccccc1	28
CO[C@](O)(Cc1ccc(N)cc1)SC	30
CC(C)(C)c1cc(S(C)(=O)=O)ccn1	33
CCCNc1cccc(S(C)(=O)=O)c1	43
CC(C)(C)c1ncccc1S(C)(=O)=O	69
COCCC(=O)N(C)Cc1cccs1	74
CO[C@H]1CS[C@H]2OC[C@H](C#N)C[C@@H]2C1	98

C13H22N2OSi (±1.1 kJ/mol):

isomer	relative enthalpy (kJ/mol)
CO/C(Cc1ccc(N)cc1)=N/C[Si](C)(C)C	0
CO/C(Cc1ccc(N)cc1)=N\C[Si](C)(C)C	18

C6H8F2S (±0.8 kJ/mol):

isomer	relative enthalpy (kJ/mol)
C=CCS/C=C/C(F)F	0
C=CCS/C=C\C(F)F	3

C12H16O2 (±3 kJ/mol):

isomer	relative enthalpy (kJ/mol)
CCCC(=O)[C@H](O)Cc1ccccc1	0
C=C(C)[C@H](O)[C@H](O)Cc1ccccc1	55
C=C(C)C[C@](O)(OC)c1ccccc1	67
C=CC[C@](O)(OC)c1ccc(C)cc1	70
C=CCC[C@](O)(OC)c1ccccc1	87

C6H10O2 (±0.8 kJ/mol):

isomer	relative enthalpy (kJ/mol)
C=C[C@H]1O[C@@H]1CCO	0
C=C[C@H]1O[C@H]1CCO	2

C5H9F2NO2 (±1.9 kJ/mol):

isomer	relative enthalpy (kJ/mol)
O=C(CC(F)F)NCCO	0
CN(CO)C(=O)CC(F)F	19
CN(CC(F)F)C(=O)CO	28
N=C(CC(F)F)OCCO	69
COCN(C=O)CC(F)F	72